Enthalpies of isomers (calculated, isolated molecules, 298.15 K)

**C4H9NO3Si (±0.19 kcal/mol)**

isomer	relative enthalpy (kcal/mol)
O=C(O)CC/C([SiH3])=N/O	0.2
O=C(O)CC/C([SiH3])=N\O	0.0

**C13H14O2 (±0.2 kcal/mol)**

isomer	relative enthalpy (kcal/mol)
C=CC/C=C\c1cccc(OC(C)=O)c1	0.1
C=CC/C=C/c1cccc(OC(C)=O)c1	0.0

**C9H14S (±0.2 kcal/mol)**

isomer	relative enthalpy (kcal/mol)
C1CC[C@@]23C[C@@H]2SC[C@@H]3C1	0.8
C1CC[C@@]23C[C@@H]2SC[C@H]3C1	0.0

**C6H12ClOPS (±0.5 kcal/mol)**

isomer	relative enthalpy (kcal/mol)
CP(C)CC(=S)OCCCl	14.2
CP(C)CC(=O)SCCCl	0.0